**Calculated enthalpies of isomers (isolated molecules, 298.15 K, ±0.9 kJ/mol)**

C3H5BrOS:

isomer,ΔH relative to the lowest isomer listed (kJ/mol)
O=CCSCBr,0.0
COCC(=S)Br,72.0
C[S@@](=O)/C=C/Br,99.6

C6H6F2O4:

isomer,ΔH relative to the lowest isomer listed (kJ/mol)
O=C(O)C(=O)/C=C/[C@@H](O)C(F)F,0.0
O=C(O)C(=O)/C=C\[C@@H](O)C(F)F,7.7

C5H8F2O2S:

isomer,ΔH relative to the lowest isomer listed (kJ/mol)
CS(=O)(=O)[C@@H]1C[C@H]1C(F)F,0.0
CS(=O)(=O)[C@@H]1C[C@@H]1C(F)F,5.1